## Geometry (computed, gas phase, Å, at the energy minimum)

### NNc1nccnc1NS(=O)(=O)c1nocc1F, C7H7FN6O3S

Rotational constants (GHz): 0.616, 0.325, 0.270

25
NNc1nccnc1NS(=O)(=O)c1nocc1F C7H7FN6O3S
N 3.4436 1.1957 1.4145
N 2.4430 1.0965 0.4298
C 1.1297 1.2157 0.7784
N 0.8269 1.6260 2.0064
C -0.4690 1.7935 2.2961
C -1.4727 1.5601 1.3797
N -1.1788 1.1363 0.1389
C 0.0881 0.9668 -0.1561
N 0.3834 0.5872 -1.5012
S 0.7015 -0.9904 -1.8269
O 0.6541 -1.1241 -3.2379
O 1.8271 -1.3727 -1.0513
C -0.6985 -1.8412 -1.1791
N -0.5949 -2.6340 -0.1422
O -1.8713 -3.1085 0.0913
C -2.7261 -2.5833 -0.8066
C -2.0370 -1.7695 -1.6353
F -2.4858 -1.0430 -2.6407
H 3.5741 2.1792 1.6151
H 3.0903 0.7846 2.2728
H 2.6584 0.4174 -0.2805
H -0.6990 2.1310 3.2973
H -2.5146 1.7090 1.6187
H -0.3142 0.9382 -2.1490
H -3.7581 -2.8704 -0.7321

### NNc1ncn(/C(=N/O)NO)n1, C3H7N7O2

Rotational constants (GHz): 1.941, 0.573, 0.476

19
NNc1ncn(/C(=N/O)NO)n1 C3H7N7O2
N 1.9922 1.7429 -2.3662
N 0.5846 1.7011 -2.4359
C -0.1007 1.1346 -1.3948
N -1.4366 1.3616 -1.2201
C -1.7157 0.6227 -0.1728
N -0.6152 -0.0167 0.2673
C -0.4711 -0.8292 1.3939
N -1.2858 -0.6357 2.3626
O -1.0613 -1.6183 3.3510
N 0.6137 -1.6810 1.3845
O 0.7945 -2.3596 0.1538
N 0.4604 0.3152 -0.5227
H 2.3419 0.8643 -2.7241
H 2.2755 1.7973 -1.3927
H 0.1850 2.5697 -2.7480
H -2.6723 0.5121 0.3060
H -1.7147 -1.3905 4.0146
H 0.5389 -2.3813 2.1082
H 1.2867 -1.7092 -0.3645